**Computed tautomeric equilibria (isolated molecules, 298.15 K, machine-learned potential, ±0.6 kcal/mol)**

tautomer A,tautomer B,ΔH (A to B) (kcal/mol),ΔG (A to B) (kcal/mol),B at equilibrium (%)
CN(C)c1ccc2nc(CO)[nH]c2c1,CN(C)c1ccc2[nH]c(CO)nc2c1,0.9,0.8,21